**Calculated electron affinities of radicals (gas phase, 298.15 K, machine-learned potential, ±0.02 eV)**

radical                       anion                          electron affinity (eV)
[C]#CCN(C)C(=O)COC(C)=O       [C-]#CCN(C)C(=O)COC(C)=O       3.566
C#CCN(C)C(=O)[CH]OC(C)=O      C#CCN(C)C(=O)[CH-]OC(C)=O      1.825
C#CCN(C)C(=O)COC([CH2])=O     C#CCN(C)C(=O)COC([CH2-])=O     2.217
[C]#CCN(C)C(=O)CS             [C-]#CCN(C)C(=O)CS             3.602
C#CCN(C)C(=O)[CH]S            C#CCN(C)C(=O)[CH-]S            1.645
C#CCN(C)C(=O)C[S]             C#CCN(C)C(=O)C[S-]             2.598
[C]#CCN(C)C(=O)C[N+](=O)[O-]  [C-]#CCN(C)C(=O)C[N+](=O)[O-]  3.739